Calculated bond dissociation enthalpies (isolated molecules, 298.15 K, ±2 kJ/mol):

CSCC(=O)N(C)CC(C)(C)C:

bond: radicals formed, bond dissociation enthalpy (kJ/mol)
C-S: C[S] + [CH2]C(=O)N(C)CC(C)(C)C, 295.0
C-S: [CH3] + CN(CC(C)(C)C)C(=O)C[S], 316.6
C-C: [CH2]SC + CN([C]=O)CC(C)(C)C, 328.3
C-C: [CH2]N(C)C(=O)CSC + C[C](C)C, 336.3
C-C: CSCC(=O)N(C)C[C](C)C + [CH3], 362.5
C-N: CSCC(=O)[N]CC(C)(C)C + [CH3], 366.2
C-H: CS[CH]C(=O)N(C)CC(C)(C)C + [H], 370.1
C-N: C[N]C(=O)CSC + [CH2]C(C)(C)C, 378.9
C-N: CSC[C]=O + C[N]CC(C)(C)C, 379.2
C-H: [CH2]N(CC(C)(C)C)C(=O)CSC + [H], 386.5
C-H: [CH2]SCC(=O)N(C)CC(C)(C)C + [H], 394.9
C-H: CSCC(=O)N(C)[CH]C(C)(C)C + [H], 407.0
C-H: [CH2]C(C)(C)CN(C)C(=O)CSC + [H], 428.7

O=[N+]([O-])CNCCc1ccccc1:

C-N: O=[N+][O-] + [CH2]NCCc1ccccc1, 242.6
C-C: [CH2]NC[N+](=O)[O-] + [CH2]c1ccccc1, 307.4
C-H: O=[N+]([O-])[CH]NCCc1ccccc1 + [H], 346.9
C-N: [NH]C[N+](=O)[O-] + [CH2]Cc1ccccc1, 366.6
C-N: [CH2][N+](=O)[O-] + [NH]CCc1ccccc1, 370.6
C-H: O=[N+]([O-])CN[CH]Cc1ccccc1 + [H], 391.5
C-H: O=[N+]([O-])CNC[CH]c1ccccc1 + [H], 396.3
N-H: O=[N+]([O-])C[N]CCc1ccccc1 + [H], 423.5
C-C: [CH2]CNC[N+](=O)[O-] + [c]1ccccc1, 434.3
C-H: O=[N+]([O-])CNCCc1[c]cccc1 + [H], 471.2
C-H: O=[N+]([O-])CNCCc1c[c]ccc1 + [H], 471.6
C-H: O=[N+]([O-])CNCCc1cc[c]cc1 + [H], 472.8

O=C(CCO)OCF:

C-C: [CH2]C(=O)OCF + [CH2]O, 355.3
C-O: [O]C(=O)CCO + [CH2]F, 398.7
C-H: O=C(C[CH]O)OCF + [H], 399.1
C-O: O=[C]CCO + [O]CF, 399.5
C-O: [CH2]CC(=O)OCF + [OH], 401.6
C-C: O=[C]OCF + [CH2]CO, 401.6
C-H: O=C([CH]CO)OCF + [H], 402.2
C-H: O=C(CCO)O[CH]F + [H], 425.9
O-H: [O]CCC(=O)OCF + [H], 449.7
C-F: [CH2]OC(=O)CCO + [F], 480.5

NCC1CCC(=O)C(O)C1:

C-H: NCC1CCC(=O)[C](O)C1 + [H], 327.6
C-C: [CH2]N + O=C1CC[CH]CC1O, 342.5
C-N: [NH2] + [CH2]C1CCC(=O)C(O)C1, 361.1
C-O: NCC1C[CH]C(=O)CC1 + [OH], 376.2
C-H: NCC1C[CH]C(=O)C(O)C1 + [H], 385.6
C-H: N[CH]C1CCC(=O)C(O)C1 + [H], 386.5
C-H: NC[C]1CCC(=O)C(O)C1 + [H], 409.1
C-H: NCC1[CH]CC(=O)C(O)C1 + [H], 414.3
N-H: [NH]CC1CCC(=O)C(O)C1 + [H], 415.4
C-H: NCC1[CH]C(O)C(=O)CC1 + [H], 418.3
O-H: NCC1CCC(=O)C([O])C1 + [H], 451.2

FC(F)(F)c1ccc(Br)cn1:

C-Br: FC(F)(F)c1cc[c]cn1 + [Br], 342.0
C-C: F[C](F)F + Brc1cc[c]nc1, 436.9
C-H: FC(F)(F)c1ccc(Br)[c]n1 + [H], 458.0
C-H: FC(F)(F)c1c[c]c(Br)cn1 + [H], 477.7
C-H: FC(F)(F)c1[c]cc(Br)cn1 + [H], 478.8
C-F: [F] + F[C](F)c1ccc(Br)cn1, 495.6

CN(C)C(=O)Cc1ccc(F)cc1:

C-C: CN(C)[C]=O + [CH2]c1ccc(F)cc1, 305.4
C-H: CN(C)C(=O)[CH]c1ccc(F)cc1 + [H], 360.7
C-N: [CH3] + C[N]C(=O)Cc1ccc(F)cc1, 369.5
C-N: C[N]C + O=[C]Cc1ccc(F)cc1, 381.2
C-H: [CH2]N(C)C(=O)Cc1ccc(F)cc1 + [H], 386.6
C-C: [CH2]C(=O)N(C)C + Fc1cc[c]cc1, 420.8
C-H: CN(C)C(=O)Cc1[c]cc(F)cc1 + [H], 471.7
C-H: CN(C)C(=O)Cc1c[c]c(F)cc1 + [H], 481.5
C-F: CN(C)C(=O)Cc1cc[c]cc1 + [F], 529.4